Molecules in contact (computed, gas phase, best geometry found, against the relaxed molecules far apart, ±0.4 kJ/mol)

pair: binding energy (kJ/mol); closest contact
- C#C/C=C/C#N with CN: 26; H···N 2.30 Å

16
C#C/C=C/C#N and CN, binding energy 26 kJ/mol
C -0.0445 3.8275 0.1081
C 0.0781 2.6655 -0.1970
C 0.2319 1.2889 -0.5118
C 0.0185 0.8080 -1.7494
C 0.1756 -0.5840 -2.0266
N 0.2936 -1.7146 -2.2524
H -0.1519 4.8509 0.3695
H 0.5304 0.6022 0.2760
H -0.2801 1.4444 -2.5693
C -0.6893 -1.8796 1.3078
N 0.7160 -1.5579 1.0571
H -1.2791 -1.5870 0.4411
H -0.8833 -2.9366 1.5040
H -1.0431 -1.3032 2.1605
H 1.0413 -2.0679 0.2457
H 1.2857 -1.8566 1.8368